Geometry, computed (gas phase, Å, at the energy minimum)

26
C10H14OS
S 0.7718 -0.5527 3.3097
C -0.2448 -2.8778 3.0510
C -0.8287 2.2912 -1.7979
O -1.3359 -0.1079 -0.1794
H -1.8194 1.8643 -1.6570
H -0.6823 -3.8377 3.2766
H 1.1806 -1.0123 -0.3216
C 0.0514 -2.4215 1.7352
H -0.1295 -2.9941 0.8372
H 0.5287 2.5874 -3.4913
H -0.2475 -0.2075 -2.5012
C 0.0949 -1.9639 4.0055
H -0.3348 1.3055 0.9419
C -0.2296 1.8791 -3.1605
H -1.5160 -0.6860 0.5680
H -0.8448 3.3487 -1.5427
H -0.9189 1.6878 -3.9793
C 0.2348 1.4023 -1.1163
H 1.4167 0.3699 -2.7580
H 1.8814 0.2323 0.7135
C 0.9767 -0.3468 0.5190
C 0.6129 -1.1724 1.7111
H -0.0081 -2.0462 5.0739
C 0.4103 0.6591 -2.4617
H 1.1281 1.9883 -0.8882
C -0.1480 0.6107 0.1125
SMILES: O[C@@H](Cc1cccs1)C1CCC1

20
C8H9ClO2
H -0.0778 -2.1265 0.6401
C -0.2669 -1.3003 1.3322
C 0.7725 1.5565 -0.6477
H 2.0070 -0.9866 2.1954
H -1.3393 -1.1172 1.4084
H 1.0356 3.0724 -2.1271
C 0.3078 -1.6736 2.6819
H -1.8512 0.0477 -3.0370
H -0.0902 -2.6243 3.0199
C -1.1134 0.4743 -2.3723
H -1.3999 -1.0500 -0.8922
H 1.4957 1.9648 0.0433
C 0.5070 2.1682 -1.8614
O 1.6797 -1.7695 2.6529
Cl -0.2447 -0.4654 3.9121
C -0.4369 1.6284 -2.7340
C 0.0910 0.3919 -0.2965
H -0.6412 2.1062 -3.6805
O 0.4235 -0.1429 0.9154
C -0.8583 -0.1539 -1.1529
SMILES: O[C@@H](Cl)COc1ccccc1

12
C3H4F4O
H -0.7720 0.9878 0.8875
F 0.8821 -0.7409 1.9072
F -1.1647 -1.4011 1.9218
C -0.1562 -1.0291 1.1250
C -0.5764 0.1248 0.2550
H 0.4529 1.6782 -2.3092
F 0.1830 -2.0993 0.3902
H 0.7778 -0.3521 -1.3792
F 1.5699 1.0116 -0.1807
C 0.4407 0.5045 -0.7942
H -1.4990 -0.1625 -0.2439
O -0.1380 1.4781 -1.5796
SMILES: O[C@@H](F)CC(F)(F)F

12
C3H6F2O
C 0.3015 -0.5102 1.1883
H -0.2078 1.3713 -1.6827
C 0.6882 0.3534 0.0133
O -0.9291 -0.4746 -1.6015
F -1.4949 1.1887 -0.1734
H -0.5348 -0.0856 1.7375
H 1.0528 1.3049 0.4019
C -0.4668 0.6291 -0.9316
F -0.1058 -1.7721 0.7333
H 1.4963 -0.1140 -0.5488
H -0.9432 -1.2205 -0.9932
H 1.1438 -0.6704 1.8570
SMILES: O[C@@H](F)CCF

16
C6H7FO2
H 3.1893 0.1921 -0.1019
H -1.2436 1.3355 -1.1583
H 0.1953 -0.9509 -1.7994
F -1.7032 -1.7747 -0.2241
C 1.8075 0.3028 1.6487
C 0.3791 0.4183 1.6029
C -1.6013 -0.7622 -1.1685
H -2.5728 -0.6935 -1.6531
C 0.0350 0.4511 0.2936
H 2.4333 0.2526 2.5212
O -0.6932 -1.1125 -2.1354
H -0.3020 0.4622 2.4337
O 1.1597 0.3584 -0.4858
H -2.0484 0.7286 0.2918
C 2.2246 0.2676 0.3634
C -1.2593 0.5245 -0.4288
SMILES: O[C@@H](F)Cc1ccco1

13
C3H7FO2
O -1.4521 -0.5300 0.9888
C 0.6524 -0.4182 -1.2457
H -1.5370 -0.9472 0.1255
H 1.5595 -0.8021 -1.7068
H 1.1251 -1.1240 0.7221
F -0.3486 -1.3789 -1.4540
O -0.7396 1.5456 0.2279
C -0.3855 0.3717 0.9248
H -0.1543 0.6081 1.9647
C 0.8442 -0.1920 0.2332
H 1.6656 0.5155 0.3560
H 0.3300 0.4887 -1.7493
H -1.5596 1.8628 0.6128
SMILES: OC(O)CCF